Computed positions (bohr), a relaxed molecule. Atoms in the order of the SMILES, hydrogens last

Nc1ccc(/C(=C/CC(=O)O)C2CC2)cc1:

C6=C7 E: C5 and C8 on opposite sides

31
Nc1ccc(/C(=C/CC(=O)O)C2CC2)cc1
N 1.549 -8.784 3.814
C 1.010 -6.427 2.755
C -1.381 -5.347 3.015
C -1.938 -3.052 1.877
C -0.152 -1.772 0.411
C -0.791 0.640 -0.853
C 0.235 1.225 -3.096
C -0.252 3.591 -4.553
C 2.110 5.134 -4.932
O 4.166 4.677 -4.081
O 1.654 7.183 -6.389
C -2.644 2.347 0.435
C -1.842 4.963 1.233
C -2.295 2.959 3.187
C 2.246 -2.856 0.190
C 2.822 -5.142 1.332
H 3.397 -9.087 4.139
H 0.503 -9.210 5.344
H -2.812 -6.314 4.112
H -3.800 -2.247 2.123
H 1.525 -0.105 -3.964
H -1.005 3.170 -6.430
H -1.641 4.795 -3.630
H 3.244 8.067 -6.527
H -4.585 2.173 -0.192
H -3.200 6.477 1.068
H 0.097 5.486 0.861
H -0.662 2.149 4.103
H -3.958 3.110 4.358
H 3.700 -1.869 -0.853
H 4.701 -5.932 1.140